Tautomeric equilibria (computed, gas phase, 298.15 K, ±0.018 eV)

tautomer A: tautomer B; ΔH (A to B) (eV); ΔG (A to B) (eV)
CON1CCC(=CO)C1: CON1CCC(C=O)C1; -0.357; -0.364